# Deprotonation enthalpies of NC(=O)[SiH2]OCc1ccc(N)cc1 (computed, isolated molecules, 298.15 K, ±2 kJ/mol)

| ion formed | atom | deprotonation enthalpy (kJ/mol) |
| --- | --- | --- |
| [NH-]c1ccc(CO[SiH2]C(N)=O)cc1 | N | 1471 |
| [NH-]C(=O)[SiH2]OCc1ccc(N)cc1 | N | 1472 |